Geometry and vibrations, calculated (gas phase, Å, at the energy minimum)

C#C[C@@]12C[C@@H]1C[C@@](C=O)(/N=C\c1nnsn1)C[C@](Br)(CC)C2, C15H17BrN4OS:

Frequencies (harmonic, cm-1): 23, 36, 59, 74, 81, 98, 109, 122, 132, 157, 160, 183, 188, 200, 223, 240, 258, 278, 304, 324, 347, 369, 377, 385, 423, 435, 480, 495, 518, 524, 550, 572, 575, 620, 630, 637, 662, 696, 726, 740, 756, 797, 806, 819, 841, 843, 870, 887, 898, 902, 936, 944, 948, 977, 999, 1015, 1024, 1052, 1061, 1072, 1088, 1098, 1116, 1150, 1172, 1192, 1214, 1218, 1231, 1274, 1283, 1302, 1316, 1327, 1342, 1353, 1360, 1383, 1387, 1393, 1412, 1425, 1440, 1460, 1471, 1484, 1487, 1496, 1504, 1512, 1518, 1694, 1771, 2174, 2938, 3014, 3040, 3053, 3057, 3065, 3071, 3100, 3106, 3123, 3126, 3135, 3138, 3140, 3174, 3239, 3464
Zero-point energy: 792 kJ/mol
Entropy at 298.15 K (vibrations below 60 cm^-1 counted as 60): 630.3 J/(mol K)
Rotational constants (GHz): 0.441, 0.124, 0.109

39
C#C[C@@]12C[C@@H]1C[C@@](C=O)(/N=C\c1nnsn1)C[C@](Br)(CC)C2 C15H17BrN4OS
C -0.1002 1.9036 -0.5410
C 0.9680 -4.0677 1.9341
H 1.1467 -0.6191 1.3562
O 0.4901 2.9306 -0.3180
Br 3.2435 -1.7396 -0.1771
C 1.8234 -0.1383 -2.0366
C 2.8695 0.9648 -1.9885
H 2.5853 1.7726 -1.3171
H 1.0550 -2.8476 -1.4787
N -2.4421 4.1539 2.0715
H -2.1441 -2.5876 -0.9765
H 3.8311 0.5719 -1.6659
C -1.9715 3.0611 1.4912
C 1.1618 0.0019 0.4625
H -1.0074 2.4356 3.2938
C 0.5340 -2.0128 -1.0113
C -0.2014 0.7581 0.4675
N -0.3062 1.2246 1.8529
C -1.0388 2.1886 2.2364
H 2.1098 -0.8843 -2.7809
N -2.4334 2.7921 0.2306
C -1.3893 -0.1612 0.1445
H 1.9405 0.7492 0.6173
H 2.9944 1.3926 -2.9821
N -3.2619 3.6947 -0.1816
C -1.7408 -2.7361 0.0158
H -1.3696 -1.5594 1.8419
C -1.2722 -1.5270 0.7654
H -1.4701 -0.2484 -0.9413
H -2.1713 -3.5514 0.5757
H -2.3103 0.3192 0.4713
H -0.5537 1.7103 -1.5283
S -3.4385 4.8344 1.0052
H 0.8685 0.2750 -2.3800
C 1.5375 -0.8809 -0.7312
C 0.4259 -3.3485 1.1318
C -0.2535 -2.4934 0.1900
H -0.1738 -1.6398 -1.7540
H 1.4650 -4.6916 2.6344

C#C[C@@]12C[C@@H]1C[C@](C=O)(/N=C/c1nnsn1)C[C@](Br)(CC)C2, C15H17BrN4OS:

Frequencies (harmonic, cm-1): 19, 28, 36, 50, 66, 79, 90, 110, 128, 138, 144, 177, 184, 201, 210, 222, 245, 275, 296, 308, 334, 355, 372, 378, 419, 440, 459, 467, 508, 520, 539, 564, 576, 604, 621, 632, 662, 679, 734, 742, 749, 780, 798, 826, 846, 862, 885, 898, 899, 916, 949, 951, 978, 988, 997, 1029, 1045, 1057, 1065, 1074, 1094, 1105, 1119, 1155, 1178, 1208, 1213, 1228, 1234, 1276, 1285, 1293, 1312, 1321, 1330, 1346, 1373, 1385, 1395, 1404, 1416, 1416, 1437, 1468, 1474, 1480, 1489, 1495, 1503, 1504, 1514, 1691, 1774, 2172, 2924, 3032, 3046, 3050, 3051, 3062, 3069, 3077, 3094, 3101, 3109, 3122, 3134, 3140, 3176, 3240, 3462
Zero-point energy: 791 kJ/mol
Entropy at 298.15 K (vibrations below 60 cm^-1 counted as 60): 644.9 J/(mol K)
Rotational constants (GHz): 0.371, 0.123, 0.104

39
C#C[C@@]12C[C@@H]1C[C@](C=O)(/N=C/c1nnsn1)C[C@](Br)(CC)C2 C15H17BrN4OS
H -3.3465 0.7754 0.1795
C 3.8210 1.4321 2.5868
H -0.1254 0.3807 -2.9455
H 0.4518 0.9070 3.0168
H 4.5780 2.1260 2.8560
H 3.0264 -1.3240 0.3669
C 0.7479 -0.2522 -3.0917
H 1.5645 0.3512 -3.4839
H 0.2792 -1.5067 -1.4280
H 0.4848 -0.9977 -3.8406
C -3.6985 -0.4125 -1.5954
S -4.5953 -1.6002 -3.4040
C 0.5373 0.0052 2.4262
C 0.6435 1.0757 -0.2723
H 1.9389 -1.6692 -1.9909
H 0.4468 1.6758 -1.1620
H -1.3207 2.8131 0.0274
C 2.0207 -0.9421 0.5365
H 1.1611 1.7274 0.4347
N -5.0527 -0.2523 -1.4664
O -1.7934 2.2268 1.8919
H 1.3588 -1.8093 0.5305
C -0.7153 0.6963 0.3471
N -3.2710 -1.1341 -2.6178
H -0.5616 -1.2949 1.1156
C -0.6283 -0.2858 1.5205
Br 3.2428 0.8965 -1.2716
N -5.6942 -0.8628 -2.4098
C 1.3316 -1.1105 3.0304
H 1.7444 -0.9658 4.0164
C 1.6070 -0.0542 -0.6506
C 1.1413 -0.9478 -1.8000
N -1.5600 0.0916 -0.6903
C 1.9326 -0.2938 1.9032
H -1.5619 -0.2268 2.0821
C -2.8211 0.2215 -0.6018
C -1.3237 2.0224 0.8007
C 2.9691 0.6418 2.2631
H 1.0402 -2.1238 2.7903

C#C[C@@]12C[C@H]1CCCC[C@@H]2NC(C)=O, C12H17NO:

Frequencies (harmonic, cm-1): 38, 62, 74, 77, 131, 136, 181, 210, 245, 259, 303, 348, 379, 391, 397, 418, 469, 481, 540, 586, 596, 608, 622, 652, 662, 738, 759, 791, 837, 885, 888, 914, 940, 952, 986, 998, 1018, 1037, 1058, 1067, 1076, 1102, 1116, 1153, 1180, 1225, 1235, 1264, 1270, 1275, 1294, 1322, 1333, 1344, 1374, 1378, 1387, 1400, 1410, 1448, 1478, 1480, 1488, 1495, 1496, 1503, 1507, 1538, 1751, 2163, 3019, 3032, 3040, 3048, 3056, 3065, 3073, 3084, 3088, 3102, 3136, 3143, 3154, 3161, 3239, 3462, 3649
Zero-point energy: 704 kJ/mol
Entropy at 298.15 K (vibrations below 60 cm^-1 counted as 60): 491.2 J/(mol K)
Rotational constants (GHz): 1.118, 0.518, 0.467

31
C#C[C@@]12C[C@H]1CCCC[C@@H]2NC(C)=O C12H17NO
C 1.9053 0.9131 -0.0611
C -1.5510 3.0893 -2.0636
H -1.5521 0.6630 -1.3075
C 1.3209 -0.4005 -0.4786
H 0.4574 -3.6081 -0.2310
H 1.7947 -0.8846 4.1035
C 1.7106 -1.8394 -0.3260
H -1.3042 -1.1445 1.7939
N -1.1054 1.2069 -0.5921
H 2.8509 0.9479 0.4592
C 1.1781 -0.1870 2.0347
H -0.6991 3.4552 -2.6338
C -1.4147 -0.8130 0.7603
H -2.0766 2.3420 -2.6547
H -1.6638 -2.7500 -0.0579
O -0.6061 3.2909 0.1243
H 0.5104 -2.6940 1.2578
H 1.6867 1.7642 -0.6894
H 0.6581 -0.2532 -1.3207
H -2.4853 -0.6671 0.5940
H -2.2097 3.9316 -1.8714
C -0.7260 0.5572 0.6458
C 1.5023 -0.5611 3.1358
C 0.4505 -2.5948 0.1734
H 2.5216 -1.9643 0.3909
H -1.0486 1.2036 1.4628
C -0.9200 -1.9567 -0.1565
C -1.0508 2.5594 -0.7412
H -0.9582 -1.6599 -1.2090
C 0.7719 0.2988 0.7377
H 2.0522 -2.2447 -1.2798

C#C[C@@]12C[C@@]3(C(C)C)CC[C@@](C)(CO)O[C@H]3C[C@@H]1CSS2, C17H26O2S2:

Frequencies (harmonic, cm-1): 56, 76, 91, 102, 108, 114, 140, 153, 161, 176, 199, 219, 229, 238, 260, 270, 285, 308, 321, 326, 359, 367, 375, 384, 392, 408, 423, 442, 451, 477, 499, 513, 523, 536, 546, 563, 592, 624, 649, 658, 665, 700, 725, 731, 776, 842, 852, 873, 884, 901, 908, 926, 933, 959, 970, 978, 987, 996, 1003, 1043, 1052, 1068, 1070, 1091, 1103, 1112, 1113, 1129, 1155, 1168, 1196, 1203, 1206, 1209, 1218, 1233, 1263, 1274, 1288, 1309, 1317, 1323, 1338, 1349, 1359, 1364, 1368, 1378, 1390, 1391, 1398, 1402, 1410, 1416, 1430, 1437, 1462, 1474, 1490, 1490, 1497, 1499, 1501, 1504, 1505, 1511, 1521, 1522, 2160, 3009, 3010, 3017, 3033, 3034, 3038, 3040, 3046, 3051, 3057, 3075, 3082, 3087, 3094, 3095, 3101, 3106, 3108, 3114, 3119, 3121, 3122, 3126, 3138, 3453, 3772
Zero-point energy: 1065 kJ/mol
Entropy at 298.15 K (vibrations below 60 cm^-1 counted as 60): 609.3 J/(mol K)
Rotational constants (GHz): 0.395, 0.229, 0.194

47
C#C[C@@]12C[C@@]3(C(C)C)CC[C@@](C)(CO)O[C@H]3C[C@@H]1CSS2 C17H26O2S2
H -1.2646 4.1753 -0.1660
S 2.1169 -3.4292 -0.7220
H -2.0500 0.2677 1.8839
H 1.3023 -0.5337 -2.3991
C -1.1829 3.2504 -0.7378
H -3.0368 -1.0020 -0.0089
C 0.7311 -2.5424 -2.8838
H -1.0866 3.4971 -1.7947
C -0.6828 -0.8562 -1.6749
C 2.6741 -0.8871 -0.3924
H 4.6084 0.2634 -0.1020
H 0.4658 0.5429 2.5984
H -1.7486 0.6031 -0.5211
H 2.4531 1.6938 -0.5348
C -0.0641 2.1217 1.2353
O 2.4659 2.5889 -0.1788
H -2.1072 2.6923 -0.5944
C -1.2885 -1.4278 2.9350
H 1.2534 4.1986 -0.1261
C -1.6006 -0.6979 1.6277
H -1.0770 -0.4348 -2.6010
H -2.1887 -1.4872 3.5464
C -2.6655 -1.5052 0.8820
C 1.4690 -1.6913 -0.5811
H -0.1505 -2.5031 0.5035
H -0.9587 -2.4492 2.7422
H -0.1035 -2.4835 -3.5833
C 0.0214 2.4504 -0.2640
H 1.2988 3.3798 -1.6968
C 3.7116 -0.2889 -0.2436
S 0.5423 -4.0362 -1.8803
C 1.2846 3.2240 -0.6128
H -3.5179 -1.6717 1.5409
H 0.4987 2.8662 1.7991
C 0.7425 -1.3411 -1.9289
C 0.5135 -1.6454 0.6264
C -0.3263 -0.3665 0.7977
H 1.5220 0.6864 1.2190
C 0.4799 0.7276 1.5246
H -0.5207 -0.9332 3.5263
H 1.6653 -2.6251 -3.4357
H 1.1007 -1.8262 1.5275
H -1.1037 2.1934 1.5647
O 0.1419 1.2343 -1.0170
H -2.2909 -2.4868 0.5872
H -1.3125 -1.7030 -1.3991
C -0.7343 0.1972 -0.5873